Calculated reaction thermochemistry (isolated molecules, 298.15 K, machine-learned potential, ±3 kJ/mol)

reaction	reaction enthalpy (kJ/mol)
CC(=O)NC1CC1[N+](=O)[O-] + C ⇌ CC + O=CNC1CC1[N+](=O)[O-]	40.6
CC(=O)NC1CC1[N+](=O)[O-] + ClCl ⇌ CC(=O)NC1CC1(Cl)[N+](=O)[O-] + Cl	-93.6
CC(=O)NC1CC1c1ccc(C(F)(F)F)cc1 + C ⇌ CC(=O)NC1CC1c1ccc(C)cc1 + FC(F)F	25.4
CC(=O)NC1CC1c1ccc(C(F)(F)F)cc1 + O ⇌ CC(=O)O + NC1CC1c1ccc(C(F)(F)F)cc1	22.8
CC(=O)OC1CC1C#N + O ⇌ CC(=O)O + N#CC1CC1O	7.7
CC(=O)OC1CC1C#N + ClCl ⇌ CC(=O)OC1(Cl)CC1C#N + Cl	-109.8